## Reaction energies, calculated (isolated molecules, 298.15 K, machine-learned potential, ±0.02 eV)

| reaction | type | heat of reaction (eV) |
| --- | --- | --- |
| CSSCN + chlorine (ClCl) -> NCSSCCl + hydrogen chloride (Cl) | chlorination of a saturated carbon | -1.182 |
| CSSCN + hydrogen ([H][H]) -> methanethiol (CS) + NCS | cleavage of the disulfide with hydrogen | -0.149 |
| CSSCN + chlorine (ClCl) -> CSSC(N)Cl + hydrogen chloride (Cl) | chlorination of a saturated carbon | -1.336 |